A distorted molecule: calculated positions (Å), relaxed positions (Å), forces (eV/Å, ±0.009) and work on the way back, half of force times distance (eV); atoms in the order of the SMILES, hydrogens last

## O=C(O)CCC(=O)C(=O)CCO

Positions:
O1 0.885 -1.261 -1.282
C2 1.996 -0.627 -1.337
O3 3.164 -1.102 -1.768
C4 2.040 0.920 -1.036
C5 0.747 1.405 -0.372
C6 0.410 0.726 0.901
O7 1.171 -0.005 1.425
C8 -1.037 0.827 1.301
O9 -1.505 1.946 1.497
C10 -1.667 -0.460 1.757
C11 -2.508 -0.955 0.452
O12 -1.843 -0.680 -0.710
H13 2.945 -2.061 -2.043
H14 2.857 0.965 -0.327
H15 2.304 1.364 -1.918
H16 0.911 2.345 -0.120
H17 -0.054 1.277 -1.035
H18 -0.995 -1.232 1.908
H19 -2.415 -0.332 2.587
H20 -2.894 -1.846 0.573
H21 -3.474 -0.216 0.442
H22 -1.024 -1.123 -0.675

Relaxed positions:
O1 0.939 -1.280 -1.327
C2 1.941 -0.607 -1.369
O3 3.120 -1.107 -1.768
C4 2.046 0.851 -1.017
C5 0.763 1.386 -0.416
C6 0.416 0.660 0.856
O7 1.202 -0.028 1.469
C8 -1.002 0.823 1.395
O9 -1.464 1.933 1.528
C10 -1.733 -0.455 1.710
C11 -2.554 -0.832 0.473
O12 -1.831 -0.637 -0.728
H13 2.970 -2.037 -1.979
H14 2.887 0.964 -0.335
H15 2.304 1.388 -1.930
H16 0.851 2.448 -0.182
H17 -0.081 1.283 -1.099
H18 -1.007 -1.232 1.946
H19 -2.391 -0.300 2.564
H20 -2.915 -1.858 0.565
H21 -3.415 -0.171 0.401
H22 -1.045 -1.193 -0.759

Forces:
O1 4.457 1.378 -0.318
C2 -4.363 0.553 0.074
O3 -1.407 -2.387 -0.362
C4 -0.575 -3.759 2.844
C5 1.419 -3.248 -1.204
C6 -1.216 0.044 -2.818
O7 1.631 -1.577 2.194
C8 -0.121 1.053 2.767
O9 0.101 -1.099 -0.707
C10 -3.519 0.475 -1.929
C11 -1.383 7.856 1.929
O12 -0.618 0.372 -0.857
H13 0.684 1.893 0.582
H14 0.366 0.499 0.082
H15 0.472 1.462 -2.098
H16 0.232 4.785 0.692
H17 -1.313 0.222 -0.869
H18 1.662 -1.103 0.810
H19 1.047 0.009 -0.722
H20 -1.412 -4.941 0.426
H21 2.126 -1.669 -0.023
H22 1.727 -0.818 -0.496

Work:
O1 0.114
C2 0.124
O3 0.037
C4 0.155
C5 0.069
C6 0.058
O7 0.092
C8 0.126
O9 -0.002
C10 0.163
C11 0.535
O12 0.012
H13 0.050
H14 0.005
H15 0.030
H16 0.218
H17 0.046
H18 0.005
H19 0.021
H20 0.043
H21 0.026
H22 0.031

Sum of the work: 1.959 eV. Energy above the relaxed shape: 1.980 eV